Calculated isomers (gas phase, 298.15 K):

**C5H10O6S2 (±0.02 eV)**

isomer: enthalpy above the lowest of these (eV)
CS(=O)(=O)C[C@H](C(=O)O)S(C)(=O)=O: 0.000
CS(=O)(=O)COC(=O)CS(C)(=O)=O: 0.411
CS(=O)(=O)CC(=O)COS(C)(=O)=O: 0.639

**C8H11NO5 (±0.01 eV)**

CC(=O)N[C@H]1COC(=O)[C@@H]1OC(C)=O: 0.000
CC(=O)N[C@H]1COC(=O)[C@H]1OC(C)=O: 0.073

**C7H11F2N (±0.009 eV)**

C/N=C(\CC(F)F)C1CC1: 0.000
C/N=C(/CC(F)F)C1CC1: 0.023